## Binding of pairs of molecules, computed (gas phase, best geometry found, against the relaxed molecules far apart, machine-learned potential, ±0.004 eV)

pair: binding energy (eV)
O with FC(F)F: 0.164
C[O-] with CC: 0.303
BrCC1CCC1 with C=C: 0.104
C=C([SiH3])[C@@H]1CO1 with ClC(Cl)Cl: 0.230